# Computed conformers (isolated molecules, atoms numbered as in the SMILES, hydrogens last, ±0.4 kJ/mol)

## CCOC[C@@H]1CC[C@@H](NC(C)=O)C[C@H](Oc2ccc(O)cn2)C1

conformer: shape | ΔE (kJ/mol)
1: C1-C2-O3-C4 -73°; C2-O3-C4-C5 -173°; O3-C4-C5-C6 -170°; C7-C8-N9-C10 -75°; C8-N9-C10-C11 179° | 0.0
2: C1-C2-O3-C4 -170°; C2-O3-C4-C5 -68°; O3-C4-C5-C6 -54°; C7-C8-N9-C10 -78°; C8-N9-C10-C11 178° | 2.8
3: C1-C2-O3-C4 75°; C2-O3-C4-C5 175°; O3-C4-C5-C6 62°; C7-C8-N9-C10 -158°; C8-N9-C10-C11 -177° | 3.2
4: C1-C2-O3-C4 74°; C2-O3-C4-C5 172°; O3-C4-C5-C6 -59°; C7-C8-N9-C10 -153°; C8-N9-C10-C11 -179° | 5.5
5: C1-C2-O3-C4 174°; C2-O3-C4-C5 74°; O3-C4-C5-C6 -177°; C7-C8-N9-C10 -147°; C8-N9-C10-C11 -174° | 6.2

## CCOC[C@@H]1CC[C@H](NC(C)=O)C[C@@H](Oc2ccc(O)cn2)C1

1: C1-C2-O3-C4 73°; C2-O3-C4-C5 171°; O3-C4-C5-C6 -64°; C7-C8-N9-C10 156°; C8-N9-C10-C11 180° | 0.0
2: C1-C2-O3-C4 76°; C2-O3-C4-C5 179°; O3-C4-C5-C6 67°; C7-C8-N9-C10 77°; C8-N9-C10-C11 180° | 0.5
3: C1-C2-O3-C4 -179°; C2-O3-C4-C5 -180°; O3-C4-C5-C6 -56°; C7-C8-N9-C10 159°; C8-N9-C10-C11 179° | 5.3
4: C1-C2-O3-C4 69°; C2-O3-C4-C5 -107°; O3-C4-C5-C6 -61°; C7-C8-N9-C10 152°; C8-N9-C10-C11 177° | 8.5
5: C1-C2-O3-C4 173°; C2-O3-C4-C5 74°; O3-C4-C5-C6 -174°; C7-C8-N9-C10 146°; C8-N9-C10-C11 -12° | 8.9

## CCOC[C@@H]1CC[C@H](NC(C)=O)C[C@H](Oc2ccc(O)cn2)C1

1: C1-C2-O3-C4 -179°; C2-O3-C4-C5 -179°; O3-C4-C5-C6 -61°; C7-C8-N9-C10 78°; C8-N9-C10-C11 -178° | 0.0
2: C1-C2-O3-C4 -180°; C2-O3-C4-C5 180°; O3-C4-C5-C6 60°; C7-C8-N9-C10 83°; C8-N9-C10-C11 -176° | 3.9
3: C1-C2-O3-C4 -71°; C2-O3-C4-C5 -171°; O3-C4-C5-C6 -178°; C7-C8-N9-C10 80°; C8-N9-C10-C11 -179° | 5.4
4: C1-C2-O3-C4 -75°; C2-O3-C4-C5 -175°; O3-C4-C5-C6 -56°; C7-C8-N9-C10 76°; C8-N9-C10-C11 -179° | 5.8
5: C1-C2-O3-C4 -180°; C2-O3-C4-C5 -179°; O3-C4-C5-C6 60°; C7-C8-N9-C10 84°; C8-N9-C10-C11 13° | 7.7

## CCOCC1CCCCC1

1: C1-C2-O3-C4 -180°; C2-O3-C4-C5 179°; O3-C4-C5-C6 -62°; C4 on C5 equatorial | 0.0
2: C1-C2-O3-C4 180°; C2-O3-C4-C5 180°; O3-C4-C5-C6 62°; C4 on C5 equatorial | 1.1
3: C1-C2-O3-C4 179°; C2-O3-C4-C5 77°; O3-C4-C5-C6 179°; C4 on C5 equatorial | 4.5
4: C1-C2-O3-C4 79°; C2-O3-C4-C5 -178°; O3-C4-C5-C6 63°; C4 on C5 equatorial | 5.5

## CCOC[C@@H]1CCCN1CC

1: C1-C2-O3-C4 -178°; C2-O3-C4-C5 96°; O3-C4-C5-C6 51°; C8-N9-C10-C11 -67° | 0.0
2: C1-C2-O3-C4 -76°; C2-O3-C4-C5 -178°; O3-C4-C5-C6 -71°; C8-N9-C10-C11 -66° | 0.5
3: C1-C2-O3-C4 -76°; C2-O3-C4-C5 -179°; O3-C4-C5-C6 -71°; C8-N9-C10-C11 -171° | 1.7
4: C1-C2-O3-C4 -179°; C2-O3-C4-C5 -179°; O3-C4-C5-C6 -165°; C8-N9-C10-C11 67° | 1.8
5: C1-C2-O3-C4 -178°; C2-O3-C4-C5 -78°; O3-C4-C5-C6 -56°; C8-N9-C10-C11 -64° | 2.7

## CCOC[C@@H]1CCNC1

1: C1-C2-O3-C4 178°; C2-O3-C4-C5 -179°; O3-C4-C5-C6 61° | 0.0
2: C1-C2-O3-C4 180°; C2-O3-C4-C5 180°; O3-C4-C5-C6 -177° | 1.3
3: C1-C2-O3-C4 178°; C2-O3-C4-C5 179°; O3-C4-C5-C6 -179° | 2.7
4: C1-C2-O3-C4 -180°; C2-O3-C4-C5 -177°; O3-C4-C5-C6 55° | 4.0
5: C1-C2-O3-C4 77°; C2-O3-C4-C5 -180°; O3-C4-C5-C6 62° | 5.6